# Bond dissociation enthalpy by substituent (calculated, gas phase, 298.15 K, machine-learned potential, ±0.5 kcal/mol)

substituent: molecule | product | bond dissociation enthalpy (kcal/mol)
aminomethyl: COC(=O)CNS(=O)(=O)c1cccc(CN)c1 | COC(=O)CNS(=O)(=O)c1c[c]cc(CN)c1 + [H] | 112.4
mercapto: COC(=O)CNS(=O)(=O)c1cccc(S)c1 | COC(=O)CNS(=O)(=O)c1c[c]cc(S)c1 + [H] | 112.3
methylthio: COC(=O)CNS(=O)(=O)c1cccc(SC)c1 | COC(=O)CNS(=O)(=O)c1c[c]cc(SC)c1 + [H] | 113.1
methoxy: COC(=O)CNS(=O)(=O)c1cccc(OC)c1 | COC(=O)CNS(=O)(=O)c1c[c]cc(OC)c1 + [H] | 113.0
methyl: COC(=O)CNS(=O)(=O)c1cccc(C)c1 | COC(=O)CNS(=O)(=O)c1c[c]cc(C)c1 + [H] | 113.0
ethynyl: C#Cc1cccc(S(=O)(=O)NCC(=O)OC)c1 | C#Cc1c[c]cc(S(=O)(=O)NCC(=O)OC)c1 + [H] | 112.8
amino: COC(=O)CNS(=O)(=O)c1cccc(N)c1 | COC(=O)CNS(=O)(=O)c1c[c]cc(N)c1 + [H] | 113.0
H: COC(=O)CNS(=O)(=O)c1ccccc1 | COC(=O)CNS(=O)(=O)c1c[c]ccc1 + [H] | 113.1
acetyl: COC(=O)CNS(=O)(=O)c1cccc(C(C)=O)c1 | COC(=O)CNS(=O)(=O)c1c[c]cc(C(C)=O)c1 + [H] | 113.2
cyano: COC(=O)CNS(=O)(=O)c1cccc(C#N)c1 | COC(=O)CNS(=O)(=O)c1c[c]cc(C#N)c1 + [H] | 113.9
cyclopropyl: COC(=O)CNS(=O)(=O)c1cccc(C2CC2)c1 | COC(=O)CNS(=O)(=O)c1c[c]cc(C2CC2)c1 + [H] | 113.0
hydroxymethyl: COC(=O)CNS(=O)(=O)c1cccc(CO)c1 | COC(=O)CNS(=O)(=O)c1c[c]cc(CO)c1 + [H] | 113.1
formyl: COC(=O)CNS(=O)(=O)c1cccc(C=O)c1 | COC(=O)CNS(=O)(=O)c1c[c]cc(C=O)c1 + [H] | 113.4
hydroxy: COC(=O)CNS(=O)(=O)c1cccc(O)c1 | COC(=O)CNS(=O)(=O)c1c[c]cc(O)c1 + [H] | 113.6
nitro: COC(=O)CNS(=O)(=O)c1cccc([N+](=O)[O-])c1 | COC(=O)CNS(=O)(=O)c1c[c]cc([N+](=O)[O-])c1 + [H] | 114.0
bromo: COC(=O)CNS(=O)(=O)c1cccc(Br)c1 | COC(=O)CNS(=O)(=O)c1c[c]cc(Br)c1 + [H] | 113.4
ethyl: CCc1cccc(S(=O)(=O)NCC(=O)OC)c1 | CCc1c[c]cc(S(=O)(=O)NCC(=O)OC)c1 + [H] | 112.9
carboxy: COC(=O)CNS(=O)(=O)c1cccc(C(=O)O)c1 | COC(=O)CNS(=O)(=O)c1c[c]cc(C(=O)O)c1 + [H] | 112.8
isopropyl: COC(=O)CNS(=O)(=O)c1cccc(C(C)C)c1 | COC(=O)CNS(=O)(=O)c1c[c]cc(C(C)C)c1 + [H] | 112.9
carbamoyl: COC(=O)CNS(=O)(=O)c1cccc(C(N)=O)c1 | COC(=O)CNS(=O)(=O)c1c[c]cc(C(N)=O)c1 + [H] | 113.5

nitro: NCCC[N+](=O)[O-] | [CH2]N + [CH2]C[N+](=O)[O-] | 84.8
vinyl: C=CCCCN | [CH2]CC=C + [CH2]N | 82.2
4-cyanophenyl: N#Cc1ccc(CCCN)cc1 | [CH2]Cc1ccc(C#N)cc1 + [CH2]N | 83.5
cyclopropyl: NCCCC1CC1 | [CH2]N + [CH2]CC1CC1 | 81.8
fluoro: NCCCF | [CH2]N + [CH2]CF | 83.4
chloro: NCCCCl | [CH2]N + [CH2]CCl | 82.6
fluoromethyl: NCCCCF | [CH2]N + [CH2]CCF | 82.0
carboxy: NCCCC(=O)O | [CH2]N + [CH2]CC(=O)O | 83.0
dimethylamino: CN(C)CCCN | [CH2]CN(C)C + [CH2]N | 82.7
phenoxy: NCCCOc1ccccc1 | [CH2]N + [CH2]COc1ccccc1 | 83.4
formyl: NCCCC=O | [CH2]N + [CH2]CC=O | 82.6
phenyl: NCCCc1ccccc1 | [CH2]N + [CH2]Cc1ccccc1 | 83.0
ethynyl: C#CCCCN | C#CC[CH2] + [CH2]N | 83.4
hydroxymethyl: NCCCCO | [CH2]N + [CH2]CCO | 85.1
acetoxy: CC(=O)OCCCN | [CH2]COC(C)=O + [CH2]N | 83.4
H: CCCN | [CH2]C + [CH2]N | 81.5
dimethylphosphino: CP(C)CCCN | [CH2]CP(C)C + [CH2]N | 80.4
methyl: CCCCN | [CH2]CC + [CH2]N | 81.7
bromo: NCCCBr | [CH2]N + [CH2]CBr | 80.8
carbamoyl: NCCCC(N)=O | [CH2]N + [CH2]CC(N)=O | 84.1